Conformers (computed, isolated molecules, atoms numbered as in the SMILES, hydrogens last, from a machine-learned potential, ±0.4 kJ/mol):

**C=C[C@H]1C[C@H]2[C@@H]1NN(CO)[C@@H]2S(=O)(=O)C1CCC1**

| conformer | shape | energy above the lowest (kJ/mol) |
| --- | --- | --- |
| 1 | C1-C2-C3-C4 131°; N7-N8-C9-O10 -53°; N8-C9-O10-H30 -78°; N8-C11-S12-O13 -174°; C11-S12-C15-C16 -79°; hydrogen bond O10-H···O14 1.89 Å | 0.00 |
| 2 | C1-C2-C3-C4 128°; N7-N8-C9-O10 59°; N8-C9-O10-H30 -69°; N8-C11-S12-O13 59°; C11-S12-C15-C16 -73° | 1.95 |
| 3 | C1-C2-C3-C4 -121°; N7-N8-C9-O10 -65°; N8-C9-O10-H30 -86°; N8-C11-S12-O13 174°; C11-S12-C15-C16 -88°; hydrogen bond O10-H···O14 2.03 Å | 13.49 |
| 4 | C1-C2-C3-C4 12°; N7-N8-C9-O10 73°; N8-C9-O10-H30 -154°; N8-C11-S12-O13 179°; C11-S12-C15-C16 -80° | 16.64 |
| 5 | C1-C2-C3-C4 14°; N7-N8-C9-O10 164°; N8-C9-O10-H30 92°; N8-C11-S12-O13 -60°; C11-S12-C15-C16 67°; hydrogen bond O10-H···O13 1.94 Å | 18.28 |

**CC[C@H]1CCCc2oc(S(C)(=O)=O)nc21**

| conformer | shape | energy above the lowest (kJ/mol) |
| --- | --- | --- |
| 1 | C1-C2-C3-C4 62°; O8-C9-S10-C11 179° | 0.00 |
| 2 | C1-C2-C3-C4 -64°; O8-C9-S10-C11 -172° | 1.37 |
| 3 | C1-C2-C3-C4 -59°; O8-C9-S10-C11 179° | 6.24 |

**C=C[C@H](OC(=O)CC(F)F)[N+](=O)[O-]**

| conformer | shape | energy above the lowest (kJ/mol) |
| --- | --- | --- |
| 1 | C1-C2-C3-O4 -4°; C2-C3-O4-C5 168°; C3-O4-C5-O6 -6°; O4-C5-C7-C8 157°; C5-C7-C8-F9 -70° | 0.00 |
| 2 | C1-C2-C3-O4 -133°; C2-C3-O4-C5 171°; C3-O4-C5-O6 -5°; O4-C5-C7-C8 157°; C5-C7-C8-F9 -70° | 1.06 |
| 3 | C1-C2-C3-O4 -4°; C2-C3-O4-C5 167°; C3-O4-C5-O6 -4°; O4-C5-C7-C8 -165°; C5-C7-C8-F9 -171° | 3.42 |
| 4 | C1-C2-C3-O4 -132°; C2-C3-O4-C5 171°; C3-O4-C5-O6 -2°; O4-C5-C7-C8 46°; C5-C7-C8-F9 178° | 3.67 |
| 5 | C1-C2-C3-O4 -134°; C2-C3-O4-C5 171°; C3-O4-C5-O6 -2°; O4-C5-C7-C8 -164°; C5-C7-C8-F9 -170° | 4.39 |

**O=S(=O)(NC1CCCC1)[C@H]1[C@H]2CCOC[C@H]21**

| conformer | shape | energy above the lowest (kJ/mol) |
| --- | --- | --- |
| 1 | O1-S2-N4-C5 -33°; S2-N4-C5-C6 175°; O1-S2-C10-C11 144°; hydrogen bond N4-H···O14 2.14 Å | 0.00 |
| 2 | O1-S2-N4-C5 -24°; S2-N4-C5-C6 -83°; O1-S2-C10-C11 -57° | 4.06 |
| 3 | O1-S2-N4-C5 18°; S2-N4-C5-C6 73°; O1-S2-C10-C11 99° | 4.94 |
| 4 | O1-S2-N4-C5 -45°; S2-N4-C5-C6 -162°; O1-S2-C10-C11 -164° | 8.01 |

**O=S(=O)(NC1CCCC1)[C@@H]1[C@H]2CCOC[C@H]21**

| conformer | shape | energy above the lowest (kJ/mol) |
| --- | --- | --- |
| 1 | O1-S2-N4-C5 153°; S2-N4-C5-C6 162°; O1-S2-C10-C11 -92° | 0.00 |
| 2 | O1-S2-N4-C5 151°; S2-N4-C5-C6 74°; O1-S2-C10-C11 32° | 1.07 |
| 3 | O1-S2-N4-C5 150°; S2-N4-C5-C6 -82°; O1-S2-C10-C11 31° | 2.09 |
| 4 | O1-S2-N4-C5 175°; S2-N4-C5-C6 92°; O1-S2-C10-C11 -94° | 2.29 |
| 5 | O1-S2-N4-C5 -176°; S2-N4-C5-C6 92°; O1-S2-C10-C11 32° | 2.51 |

**c1cc(SCNCc2nnns2)c2cnncc2c1**

| conformer | shape | energy above the lowest (kJ/mol) |
| --- | --- | --- |
| 1 | C2-C3-S4-C5 -57°; C3-S4-C5-N6 -89°; S4-C5-N6-C7 52°; C5-N6-C7-C8 69°; N6-C7-C8-N9 -151° | 0.00 |
| 2 | C2-C3-S4-C5 -89°; C3-S4-C5-N6 65°; S4-C5-N6-C7 62°; C5-N6-C7-C8 -165°; N6-C7-C8-N9 52° | 5.23 |
| 3 | C2-C3-S4-C5 -93°; C3-S4-C5-N6 61°; S4-C5-N6-C7 61°; C5-N6-C7-C8 -168°; N6-C7-C8-N9 82° | 5.46 |
| 4 | C2-C3-S4-C5 -107°; C3-S4-C5-N6 74°; S4-C5-N6-C7 70°; C5-N6-C7-C8 -75°; N6-C7-C8-N9 -56° | 6.05 |
| 5 | C2-C3-S4-C5 54°; C3-S4-C5-N6 93°; S4-C5-N6-C7 -63°; C5-N6-C7-C8 -57°; N6-C7-C8-N9 -20° | 7.78 |